Enthalpies of isomers of C13H14O2 (calculated, gas phase, 298.15 K, machine-learned potential, ±0.2 kcal/mol)

isomer: relative enthalpy (kcal/mol)
- CC(=O)C/C=C/c1cccc(C(C)=O)c1: 0.0
- CC(=O)C/C=C\c1cccc(C(C)=O)c1: 0.4